Electron affinities of radicals (computed, gas phase, 298.15 K, from a machine-learned potential, ±0.5 kcal/mol)

| radical | anion | electron affinity (kcal/mol) |
| --- | --- | --- |
| C=Cc1ccnc(C([NH])=O)c1 | C=Cc1ccnc(C([NH-])=O)c1 | 68.6 |